Conformers, calculated (isolated molecules, atoms numbered as in the SMILES, hydrogens last, ±0.1 kcal/mol):

C[C@H]1CN[C@@]2(C(=O)OC(=O)O)CCOCC[C@H]12

| conformer | shape | ΔE (kcal/mol) |
| --- | --- | --- |
| 1 | N4-C5-C6-O7 -85°; C5-C6-O8-C9 -177°; C6-O8-C9-O10 -178°; O8-C9-O11-H25 0°; hydrogen bond O11-H···O7 1.65 Å | 0.00 |
| 2 | N4-C5-C6-O7 1°; C5-C6-O8-C9 180°; C6-O8-C9-O10 -178°; O8-C9-O11-H25 -1°; hydrogen bond O11-H···O7 1.65 Å | 2.85 |
| 3 | N4-C5-C6-O7 -170°; C5-C6-O8-C9 178°; C6-O8-C9-O10 -180°; O8-C9-O11-H25 -1°; hydrogen bond O11-H···O7 1.65 Å | 3.31 |
| 4 | N4-C5-C6-O7 -81°; C5-C6-O8-C9 166°; C6-O8-C9-O10 -29°; O8-C9-O11-H25 176° | 4.16 |

C[C@H]1CN[C@@]2(C(=O)OC(=O)O)CCOCC[C@@H]12

| conformer | shape | ΔE (kcal/mol) |
| --- | --- | --- |
| 1 | N4-C5-C6-O7 -85°; C5-C6-O8-C9 -179°; C6-O8-C9-O10 -178°; O8-C9-O11-H25 0°; hydrogen bond O11-H···O7 1.64 Å | 0.00 |
| 2 | N4-C5-C6-O7 -137°; C5-C6-O8-C9 177°; C6-O8-C9-O10 180°; O8-C9-O11-H25 1°; hydrogen bond O11-H···O7 1.66 Å | 0.89 |
| 3 | N4-C5-C6-O7 -81°; C5-C6-O8-C9 177°; C6-O8-C9-O10 -175°; O8-C9-O11-H25 0°; hydrogen bond O11-H···O7 1.65 Å | 2.88 |
| 4 | N4-C5-C6-O7 -110°; C5-C6-O8-C9 -150°; C6-O8-C9-O10 39°; O8-C9-O11-H25 -176° | 3.49 |
| 5 | N4-C5-C6-O7 -80°; C5-C6-O8-C9 -97°; C6-O8-C9-O10 11°; O8-C9-O11-H25 -178°; hydrogen bond N4-H···O10 2.22 Å | 3.81 |

C=C[C@]1(P(C)C)C[C@@H]1CC(=O)c1nnon1

| conformer | shape | ΔE (kcal/mol) |
| --- | --- | --- |
| 1 | C1-C2-C3-P4 113°; C2-C3-P4-C5 49°; C7-C8-C9-C10 -151°; C8-C9-C10-O11 1°; C9-C10-C12-N13 -176° | 0.00 |
| 2 | C1-C2-C3-P4 -83°; C2-C3-P4-C5 -45°; C7-C8-C9-C10 -159°; C8-C9-C10-O11 -6°; C9-C10-C12-N13 180° | 1.02 |
| 3 | C1-C2-C3-P4 110°; C2-C3-P4-C5 48°; C7-C8-C9-C10 76°; C8-C9-C10-O11 -102°; C9-C10-C12-N13 -174° | 1.66 |
| 4 | C1-C2-C3-P4 -82°; C2-C3-P4-C5 57°; C7-C8-C9-C10 -157°; C8-C9-C10-O11 -8°; C9-C10-C12-N13 4° | 1.76 |
| 5 | C1-C2-C3-P4 109°; C2-C3-P4-C5 -55°; C7-C8-C9-C10 85°; C8-C9-C10-O11 5°; C9-C10-C12-N13 -177° | 1.80 |

Cc1ccc(CC(O)(O)Cc2ccccc2)cc1

| conformer | shape | ΔE (kcal/mol) |
| --- | --- | --- |
| 1 | C4-C5-C6-C7 93°; C5-C6-C7-O8 -53°; C6-C7-O8-H26 56°; C6-C7-O9-H27 178°; C6-C7-C10-C11 -172° | 0.00 |
| 2 | C4-C5-C6-C7 -96°; C5-C6-C7-O8 54°; C6-C7-O8-H26 -55°; C6-C7-O9-H27 -179°; C6-C7-C10-C11 172° | 0.01 |
| 3 | C4-C5-C6-C7 -82°; C5-C6-C7-O8 -52°; C6-C7-O8-H26 55°; C6-C7-O9-H27 179°; C6-C7-C10-C11 -171° | 0.03 |
| 4 | C4-C5-C6-C7 -83°; C5-C6-C7-O8 68°; C6-C7-O8-H26 -169°; C6-C7-O9-H27 46°; C6-C7-C10-C11 57° | 0.82 |
| 5 | C4-C5-C6-C7 -106°; C5-C6-C7-O8 -67°; C6-C7-O8-H26 171°; C6-C7-O9-H27 68°; C6-C7-C10-C11 -173° | 0.87 |